# Bonds broken and formed (calculated, gas phase, 298.15 K, bond dissociation enthalpies in kcal/mol, machine-learned potential, ±0.5 kcal/mol)

CSC1CCC(NC(C)=O)C1 + [H][H] -> C + CC(=O)NC1CCC(S)C1; broken C-S in CSC1CCC(NC(C)=O)C1 74.5, H-H in [H][H] 104.1; formed C-H in C 104.7, S-H in CC(=O)NC1CCC(S)C1 87.3; ΔH 178.6 - 192.0 = -13.4 kcal/mol